Calculated positions (Å) and forces (eV/Å, ±0.009), distorted molecules. Atoms in the order of the SMILES, hydrogens last

# O=C(/C=C(\O)S)CCl

Energy above the relaxed shape: 0.964 eV

atom x y z Fx Fy Fz
O1 0.657 0.340 -1.441 1.266 1.027 -4.120
C2 0.854 0.169 -0.274 -2.827 -0.947 2.795
C3 -0.295 -0.192 0.530 -2.971 0.164 -1.647
C4 -1.633 -0.249 -0.073 4.874 0.585 -1.363
O5 -1.688 -0.051 -1.414 -3.455 -0.756 2.144
S6 -3.076 -0.586 0.782 2.499 -0.208 3.928
C7 2.209 0.310 0.261 0.894 -0.110 1.103
Cl8 2.331 -0.007 2.013 0.052 0.207 0.087
H9 -0.229 -0.331 1.552 0.140 -0.277 1.783
H10 -0.807 0.179 -1.703 1.787 0.271 -0.304
H11 -3.795 -0.549 -0.194 -2.689 0.164 -3.789
H12 2.822 -0.452 -0.174 0.410 -0.195 -0.537
H13 2.610 1.294 0.059 0.021 0.076 -0.079

# CC(=O)/C=C/[C@@H](O)[SiH3]

Energy above the relaxed shape: 0.874 eV

atom x y z Fx Fy Fz
C1 1.961 0.524 -2.553 -0.022 -0.028 -0.016
C2 1.576 -0.336 -1.378 0.112 0.205 0.060
O3 2.018 -1.457 -1.231 -0.014 -0.050 0.031
C4 0.622 0.269 -0.411 0.632 -0.115 -0.367
C5 0.203 -0.423 0.653 0.398 0.229 -1.961
C6 -0.840 0.120 1.470 1.708 -1.961 6.258
O7 -1.040 1.460 1.582 -0.573 1.846 -1.040
Si8 -2.434 -0.812 1.454 -0.729 -0.153 -0.478
H9 1.067 0.824 -3.100 0.004 0.005 -0.012
H10 2.635 -0.020 -3.207 0.001 -0.001 -0.012
H11 2.443 1.436 -2.198 -0.003 0.000 0.006
H12 0.263 1.273 -0.600 -0.053 -0.031 -0.052
H13 0.580 -1.433 0.781 -0.225 0.089 0.200
H14 -0.386 -0.194 2.667 -1.202 0.163 -2.545
H15 -0.209 1.936 1.674 0.056 -0.183 -0.053
H16 -3.346 -0.398 2.534 0.103 0.052 0.024
H17 -2.988 -0.452 0.138 -0.321 -0.138 -0.059
H18 -2.200 -2.266 1.526 0.128 0.073 0.018

# N#CC=C=CCC(=O)O

Energy above the relaxed shape: 4.913 eV

atom x y z Fx Fy Fz
N1 -0.157 4.719 0.246 3.039 -7.163 2.279
C2 0.304 3.600 0.590 -2.448 4.804 -1.870
C3 0.787 2.211 0.959 0.207 2.829 0.778
C4 0.589 1.168 0.191 1.812 13.020 8.511
C5 0.469 0.217 -0.429 3.564 -13.176 -11.144
C6 -0.531 -0.776 -0.388 -5.520 -1.064 -0.776
C7 -0.252 -2.220 -0.453 7.388 -0.944 3.341
O8 1.053 -2.534 -0.400 -6.820 0.149 -0.997
O9 -1.296 -3.024 -0.128 -4.599 17.726 -2.266
H10 1.402 2.189 1.900 -0.813 -0.201 -1.127
H11 1.428 -0.124 -1.247 -2.620 1.198 2.217
H12 -1.233 -0.720 -1.266 0.360 0.749 0.340
H13 -1.234 -0.537 0.452 0.475 -0.662 -0.470
H14 -1.037 -3.759 -0.078 5.977 -17.264 1.186